Conformers of NC[C@@H]1C=C[C@@H](C(F)F)C=C1, calculated (gas phase, atoms numbered as in the SMILES, hydrogens last, machine-learned potential, ±0.1 kcal/mol)

conformer	shape	energy above the lowest (kcal/mol)
1	H12-N1-C2-C3 59°; N1-C2-C3-C4 62°; C5-C6-C7-F8 -177°	0.00
2	H12-N1-C2-C3 -168°; N1-C2-C3-C4 -171°; C5-C6-C7-F8 -176°	1.02
3	H12-N1-C2-C3 -58°; N1-C2-C3-C4 62°; C5-C6-C7-F8 67°	1.24
4	H12-N1-C2-C3 59°; N1-C2-C3-C4 60°; C5-C6-C7-F8 -177°	1.25
5	H12-N1-C2-C3 65°; N1-C2-C3-C4 -62°; C5-C6-C7-F8 -177°	1.30